Bond dissociation enthalpies of CC(Cl)CCc1ccccc1, calculated (gas phase, 298.15 K, ±0.5 kcal/mol):

| bond | radicals formed | bond dissociation enthalpy (kcal/mol) |
| --- | --- | --- |
| C-C | [CH2]C(C)Cl + [CH2]c1ccccc1 | 78.4 |
| C-Cl | C[CH]CCc1ccccc1 + [Cl] | 86.6 |
| C-H | CC(Cl)C[CH]c1ccccc1 + [H] | 89.0 |
| C-C | [CH3] + Cl[CH]CCc1ccccc1 | 89.3 |
| C-C | C[CH]Cl + [CH2]Cc1ccccc1 | 89.6 |
| C-H | C[C](Cl)CCc1ccccc1 + [H] | 96.3 |
| C-H | CC(Cl)[CH]Cc1ccccc1 + [H] | 98.6 |
| C-H | [CH2]C(Cl)CCc1ccccc1 + [H] | 101.6 |
| C-C | [CH2]CC(C)Cl + [c]1ccccc1 | 103.8 |
| C-H | CC(Cl)CCc1[c]cccc1 + [H] | 112.3 |
| C-H | CC(Cl)CCc1c[c]ccc1 + [H] | 112.5 |
| C-H | CC(Cl)CCc1cc[c]cc1 + [H] | 112.9 |